**Bonds broken and formed, computed (gas phase, 298.15 K, bond dissociation enthalpies in kJ/mol, machine-learned potential, ±2 kJ/mol)**

CCNS(=O)(=O)CC(F)(F)F + ammonia, N → NCCNS(=O)(=O)CC(F)(F)F + hydrogen, [H][H]; broken C-H in CCNS(=O)(=O)CC(F)(F)F 428, N-H in ammonia, N 449; formed C-N in NCCNS(=O)(=O)CC(F)(F)F 371, H-H in hydrogen, [H][H] 435; ΔH 877 - 806 = 71 kJ/mol